Computed conformers of CN(C)c1cccc(P(C)(C)=O)c1 (isolated molecules, atoms numbered as in the SMILES, hydrogens last, ±0.004 eV)

conformer	shape	ΔE (eV)
1	C1-N2-C4-C5 -18°; C7-C8-P9-C10 -57°	0.000
2	C1-N2-C4-C5 -19°; C7-C8-P9-C10 125°	0.043
3	C1-N2-C4-C5 -2°; C7-C8-P9-C10 -130°	0.068